Calculated bond lengths and angles (gas phase, atoms numbered as in the SMILES, hydrogens last):

**O=Cc1cc(O)nc([N+](=O)[O-])c1**

bond: length (Å)
O1=C2: 1.206
C2-C3: 1.490
C3:C4: 1.382
C4:C5: 1.398
C5-O6: 1.339
C5:N7: 1.323
N7:C8: 1.319
C8-N9: 1.487
N9=O10: 1.224
N9-O11: 1.213
C8:C12: 1.377
C12:C3: 1.397

angle: value (degrees)
O1-C2-C3: 123.2
C2-C3-C4: 120.3
C2-C3-C12: 119.6
C4-C3-C12: 120.1
C3-C4-C5: 117.4
C4-C5-O6: 118.6
C4-C5-N7: 123.6
O6-C5-N7: 117.8
C5-N7-C8: 116.9
N7-C8-N9: 115.2
N7-C8-C12: 125.9
N9-C8-C12: 118.9
C8-N9-O10: 116.1
C8-N9-O11: 118.0

**OCc1cc(Cl)cc(C2CC2)n1**

bond: length (Å)
O1-C2: 1.402
C2-C3: 1.512
C3:C4: 1.393
C4:C5: 1.382
C5-Cl6: 1.725
C5:C7: 1.388
C7:C8: 1.391
C8-C9: 1.477
C9-C10: 1.510
C10-C11: 1.492
C8:N12: 1.342
N12:C3: 1.328
C11-C9: 1.510

angle: value (degrees)
O1-C2-C3: 112.1
C2-C3-C4: 120.9
C2-C3-N12: 115.9
C4-C3-N12: 123.2
C3-C4-C5: 117.2
C4-C5-Cl6: 119.9
C4-C5-C7: 120.5
Cl6-C5-C7: 119.6
C5-C7-C8: 118.1
C7-C8-C9: 120.6
C7-C8-N12: 121.9
C9-C8-N12: 117.5
C8-C9-C10: 119.1
C8-C9-C11: 119.0